## Computed isomers (isolated molecules, 298.15 K, ±0.012 eV)

### C12H17ClO3S

isomer	relative enthalpy (eV)
COC(=O)[C@]1(C(C)=O)CCC[C@H]2CS[C@H](Cl)[C@@H]21	0.096
COC(=O)[C@]1(C(C)=O)CCC[C@H]2CS[C@@H](Cl)[C@@H]21	0.035
COC(=O)[C@]1(C(C)=O)CCC[C@H]2CS[C@H](Cl)[C@H]21	0.009
COC(=O)[C@]1(C(C)=O)CCC[C@@H]2CS[C@H](Cl)[C@H]21	0.000

### C14H26FNO

isomer	relative enthalpy (eV)
CCO[C@H]1CC[C@H]2CCC[C@@H]2[C@H](N(C)CF)C1	0.207
CCO[C@H]1CC[C@H]2CCC[C@H]2[C@@H](N(C)CF)C1	0.141
CCO[C@H]1CC[C@H]2CCC[C@@H]2[C@@H](N(C)CF)C1	0.074
CCO[C@H]1CC[C@@H]2CCC[C@H]2[C@H](N(C)CF)C1	0.000

### C18H33ClN4O

isomer	relative enthalpy (eV)
CN(N/C=C/[C@H]1CC[C@H]2CCCCC[C@@H]21)[C@@H]1CCN[C@@H](Cl)[C@H]1NO	0.129
CN(N/C=C/[C@H]1CC[C@H]2CCCCC[C@@H]21)[C@@H]1CCN[C@H](Cl)[C@H]1NO	0.089
CN(N/C=C/[C@H]1CC[C@H]2CCCCC[C@@H]21)[C@@H]1CCN[C@@H](Cl)[C@@H]1NO	0.036
CN(N/C=C/[C@H]1CC[C@H]2CCCCC[C@H]21)[C@@H]1CCN[C@@H](Cl)[C@@H]1NO	0.000